Conformers of C#Cc1cnc2c(n1)[C@@H]1CC[C@@](C(=O)O)([N+](=O)[O-])[C@H]1C2 (computed, gas phase, atoms numbered as in the SMILES, hydrogens last, from a machine-learned potential, ±0.4 kJ/mol)

| conformer | shape | energy above the lowest (kJ/mol) |
| --- | --- | --- |
| 1 | C11-C12-C13-O14 -106°; C12-C13-O15-H28 -180°; C11-C12-N16-O17 -167° | 0.00 |
| 2 | C11-C12-C13-O14 -11°; C12-C13-O15-H28 180°; C11-C12-N16-O17 98° | 5.13 |
| 3 | C11-C12-C13-O14 82°; C12-C13-O15-H28 176°; C11-C12-N16-O17 -175° | 6.36 |
| 4 | C11-C12-C13-O14 -28°; C12-C13-O15-H28 -4°; C11-C12-N16-O17 -173°; hydrogen bond O15-H···O17 1.72 Å | 9.88 |
| 5 | C11-C12-C13-O14 127°; C12-C13-O15-H28 -178°; C11-C12-N16-O17 137° | 11.14 |